Geometry (computed, isolated molecules, Å, at the energy minimum)

26
C10H14O2
C -0.8708 -0.8154 0.0531
H 3.0804 1.6268 -1.7301
C -1.9714 2.1201 1.1599
H 1.7806 -2.5220 1.4133
H 0.3392 -4.0420 -0.0003
C -1.6727 1.5252 -0.1408
H -1.0000 -3.3844 -0.9499
C 0.6932 0.9357 -0.7632
O -2.0215 -1.0732 0.3631
H 0.4192 3.0600 -1.1789
C 0.1980 -1.8969 0.0777
H 2.6872 3.4051 -2.0436
H -2.5115 1.3549 -0.8056
H -1.1202 -3.4424 0.8023
H 0.3457 -1.9039 2.2330
C -0.5273 0.5891 -0.3047
H 1.4725 -0.7828 1.4645
H 1.4505 0.1627 -0.8239
C -0.4350 -3.2759 -0.0259
H 0.8695 -1.7500 -0.7697
H -2.9946 2.3664 1.4081
C 1.0024 -1.7609 1.3745
O -1.3950 2.9039 0.1106
C 1.1232 2.2436 -1.2221
C 2.3638 2.4373 -1.6910
H -1.3058 1.9189 1.9896

Structure: C=C/C=C(/C(=O)C(C)C)[C@H]1CO1

26
C10H14O2
C 2.2907 -0.0417 0.1005
H 2.0123 0.0932 -2.6547
H -1.3150 1.9916 -0.3704
O 0.5338 -2.6526 0.8332
H -1.0464 -4.0545 0.6059
H -1.0939 -2.0309 2.0456
C -0.6878 -1.9309 1.0445
H -2.6133 3.6238 0.8766
C -2.4377 2.6359 1.2744
C -1.7183 1.7301 0.6005
C -0.6570 -3.1295 0.2001
H 0.8643 1.5153 -0.2000
C -1.4801 0.3867 1.0994
H -2.8684 2.4002 2.2386
H 2.5104 1.6807 -2.0555
O -0.3380 -0.8824 -1.8164
H 0.8866 1.4400 -2.7178
H 1.9426 -0.3031 1.0980
C 1.1881 0.6179 -0.7343
C 1.6770 0.9828 -2.1247
H 2.6367 -0.9548 -0.3819
H 3.1324 0.6428 0.1956
H -1.9811 0.1265 2.0270
C -0.7523 -0.5629 0.4868
C -0.0057 -0.3135 -0.7973
H -0.6798 -3.0106 -0.8738

Structure: C=C/C=C(\C(=O)C(C)C)[C@H]1CO1

32
C15H15NO
C -0.4077 1.1723 1.7863
H -2.8819 1.0757 -2.9859
C 3.4815 -1.6049 -0.6903
H 3.4748 -1.7812 -1.7579
H 0.2505 -2.1449 1.6180
C 0.0827 -0.2046 -0.2456
H 1.2738 -0.8112 -1.8649
H -0.0578 1.3918 -4.1795
O -2.0651 0.6854 -0.5739
H 0.8600 1.4230 -2.6702
C -0.5574 1.3033 3.1572
H -0.4203 -0.7202 -2.9041
C -0.1209 -1.0608 3.4264
H -0.0213 -1.9243 4.0678
C -2.3312 0.1767 -3.2530
H -2.9129 -0.6805 -2.9188
C 0.0345 -1.1784 2.0525
C -0.5676 0.3167 5.4012
N -0.6873 0.4238 6.5482
C -0.1430 1.4033 -3.0937
C -1.0624 0.2421 -1.1009
C 1.2163 -0.7025 -0.7890
H 2.4452 -0.9126 1.0001
H -0.5345 2.0347 1.1491
H -2.2384 0.1314 -4.3374
C -0.4130 0.1848 3.9812
C -0.9491 0.1903 -2.6177
C 2.4163 -1.0807 -0.0681
H -0.7909 2.2626 3.5951
C -0.0963 -0.0660 1.2189
H -0.6529 2.3225 -2.8042
H 4.3766 -1.8679 -0.1469

Structure: C=C/C=C(/C(=O)C(C)C)c1ccc(C#N)cc1

32
C15H15NO
H 3.1207 2.6559 -0.6495
C 1.3020 -2.8391 -1.6230
C 0.2710 1.0495 0.2926
H -2.9489 -0.4252 3.7711
C -1.6518 -1.4669 2.4666
O 0.8236 -2.3871 1.0505
C 1.5982 4.7614 -1.2437
C 1.1489 3.5032 -0.7227
H 2.3471 0.4904 0.2481
H 0.9178 -0.7226 -1.6040
C -0.6398 2.0748 0.0203
C 1.6288 1.2716 0.0350
C -0.1692 -0.2391 0.8644
H -0.9180 4.0811 -0.6941
C 0.4417 -1.4994 0.3156
H -1.2805 -2.4314 2.1518
H -1.5473 -0.8509 -1.4262
H 1.3323 -2.9038 -2.7098
H 0.8676 -3.7577 -1.2323
C -0.2097 3.2942 -0.4804
C -2.5821 -1.3837 3.4278
H 2.3223 -2.7744 -1.2495
H -1.5072 0.6645 2.1885
C -0.9640 -1.7278 -1.7051
H -1.4550 -2.6103 -1.2930
H -1.6947 1.9068 0.1866
C 0.4788 -1.6366 -1.1970
C 2.0703 2.4862 -0.4639
N 1.9612 5.7775 -1.6645
H -2.9878 -2.2689 3.8937
C -1.1052 -0.2809 1.8366
H -0.9713 -1.8114 -2.7908

Structure: C=C/C=C(\C(=O)C(C)C)c1ccc(C#N)cc1

31
C14H15ClO
Cl 4.9820 -0.9998 -1.3036
C 2.3320 -1.4990 -1.4386
C -2.3671 1.3521 -2.5007
H 3.8675 0.5019 0.8293
H -0.4176 0.6016 -1.9894
H 0.2290 -1.8772 -1.5225
C 1.7487 0.1221 0.7436
H -1.7871 -1.5132 4.2636
H 0.7426 -1.6567 2.5329
H 1.5219 0.7553 1.5911
H -0.1468 -2.2273 4.7318
H -0.3671 3.0607 -1.6855
H -1.5451 2.9270 -0.3762
C 0.7085 -0.5395 0.0883
C 3.0661 -0.0148 0.3223
H -2.7430 0.4205 -2.9200
H -1.9985 1.9762 -3.3140
C 3.3456 -0.8257 -0.7687
H -2.1481 -0.6188 2.0119
C -0.2841 -1.4209 2.7824
C -0.7641 -1.7380 3.9931
C -1.1032 -0.7827 1.7724
H -3.2036 1.8593 -2.0237
C -1.7310 0.2137 -0.3596
H 0.0733 2.2398 -0.1880
C -0.7377 2.4093 -0.8952
C -1.2557 1.0985 -1.4971
C 1.0208 -1.3492 -1.0072
C -0.6944 -0.3978 0.5452
O -2.9148 0.0537 -0.1365
H 2.5708 -2.1307 -2.2814

Structure: C=C/C=C(/C(=O)C(C)C)c1ccc(Cl)cc1